## Geometry (calculated, gas phase, Å, at the energy minimum)

21
C8H12O
C 0.120 0.234 1.706
H -0.517 -1.572 0.782
H -2.325 0.619 -2.658
H -0.712 0.385 2.385
H 0.947 -1.343 -1.274
H -2.923 -1.035 -2.917
C -0.153 -0.584 0.478
C -1.287 0.046 -0.323
O -1.665 -0.843 -1.349
C 2.515 0.619 1.127
H 1.414 1.355 2.900
C 1.069 -0.756 -0.374
H 2.885 1.606 0.830
C -2.672 -0.293 -2.164
H 3.329 0.176 1.710
H -3.567 -0.056 -1.580
C 2.253 -0.212 -0.090
C 1.304 0.775 1.992
H -0.953 1.001 -0.749
H -2.144 0.249 0.333
H 3.084 -0.371 -0.766

Structure: COCC1C=CCC=C1